A relaxed molecule: computed positions (Å); atoms in the order of the SMILES, hydrogens last

| atom | x (Å) | y (Å) | z (Å) |
| --- | --- | --- | --- |
| C1 | -0.435 | 2.432 | 0.023 |
| C2 | -0.921 | 1.212 | 0.233 |
| C3 | -0.067 | -0.011 | 0.412 |
| O4 | -0.628 | -0.764 | 1.449 |
| O5 | 1.280 | 0.309 | 0.701 |
| C6 | -0.004 | -0.851 | -0.862 |
| N7 | 0.624 | -2.124 | -0.523 |
| H8 | -1.092 | 3.277 | -0.113 |
| H9 | 0.632 | 2.604 | -0.013 |
| H10 | -1.988 | 1.032 | 0.268 |
| H11 | -0.291 | -1.662 | 1.307 |
| H12 | 1.290 | 0.660 | 1.595 |
| H13 | 0.519 | -0.276 | -1.629 |
| H14 | -1.021 | -1.041 | -1.198 |
| H15 | 0.483 | -2.806 | -1.252 |
| H16 | 1.619 | -1.995 | -0.401 |

Bonds of each atom but hydrogen, with their lengths:
C1: C2 1.330, H8 1.079, H9 1.081
C2: C1 1.330, C3 1.502, H10 1.083
C3: C2 1.502, O4 1.399, O5 1.414, C6 1.527
O4: C3 1.399, H11 0.970
O5: C3 1.414, H12 0.960
C6: C3 1.527, N7 1.459, H13 1.092, H14 1.088
N7: C6 1.459, H15 1.008, H16 1.011

Double bond: C1=C2

SMILES: C=CC(O)(O)CN